**Heats of reaction, calculated (gas phase, 298.15 K, ±1 kcal/mol)**

reaction: type | reaction enthalpy (kcal/mol) | Gibbs energy of reaction (kcal/mol)
COC(=O)CC(C)(C)c1cccc(S(C)(=O)=O)c1 + C (methane) = COC(=O)CC(C)C + Cc1cccc(S(C)(=O)=O)c1: exchange of groups with methane | 3.3 | -1.6
COC(=O)CC(C)(C)c1cccc(S(C)(=O)=O)c1 + ClCl (chlorine) = COC(=O)CC(C)(C)c1cc(S(C)(=O)=O)ccc1Cl + Cl (hydrogen chloride): chlorination of the aromatic ring | -25.9 | -25.3
COC(=O)CC(C)(C)c1cccc(S(C)(=O)=O)c1 + O[N+](=O)[O-] (nitric acid) = COC(=O)CC(C)(C)c1cccc(S(C)(=O)=O)c1[N+](=O)[O-] + O (water): nitration of the aromatic ring with nitric acid | -19.3 | -17.0
COC(=O)CC(C)(C)c1cccc(S(C)(=O)=O)c1 + ClCl (chlorine) = COC(=O)CC(C)(C)c1cccc(S(C)(=O)=O)c1Cl + Cl (hydrogen chloride): chlorination of the aromatic ring | -20.4 | -19.4
COC(=O)CC(C)(C)c1cccc(S(C)(=O)=O)c1 + ClCl (chlorine) = COC(=O)C(Cl)C(C)(C)c1cccc(S(C)(=O)=O)c1 + Cl (hydrogen chloride): chlorination of a saturated carbon | -25.5 | -25.0
COC(=O)CC(C)(C)c1cccc(S(C)(=O)=O)c1 + O[N+](=O)[O-] (nitric acid) = COC(=O)CC(C)(C)c1ccc([N+](=O)[O-])c(S(C)(=O)=O)c1 + O (water): nitration of the aromatic ring with nitric acid | -22.5 | -20.9
COC(=O)CC(C)(C)c1cccc(S(C)(=O)=O)c1 + ClCl (chlorine) = CC(C)(CC(=O)OCCl)c1cccc(S(C)(=O)=O)c1 + Cl (hydrogen chloride): chlorination of a saturated carbon | -27.9 | -27.1
COC(=O)CC(C)(C)c1cccc(S(C)(=O)=O)c1 + C (methane) = CCC(C)(C)c1cccc(S(C)(=O)=O)c1 + COC=O (methyl formate): exchange of groups with methane | 9.8 | 6.9